Geometry (calculated, isolated molecules, Å, at the energy minimum)

28
C10H11F3NO2P
H 1.37 1.40 -2.72
F 1.40 -3.56 0.76
C 2.03 -0.29 -1.60
H 2.82 -0.57 -2.28
C 1.22 0.80 -1.84
F 3.52 -3.88 0.60
H -0.34 -0.37 3.23
P -1.34 0.87 1.38
H -1.30 -1.47 2.20
C 0.21 1.16 -0.95
C 0.83 -0.71 0.46
H -1.15 2.83 -0.40
C -0.00 0.39 0.21
C -1.25 -0.47 2.63
C 1.83 -1.03 -0.44
H -3.68 0.35 1.05
H 0.68 -1.30 1.35
C 2.58 -2.95 0.74
H -1.54 4.17 -3.36
F 2.75 -2.36 1.92
C -2.79 0.26 0.43
C -0.62 2.34 -1.22
O -1.52 3.94 -2.42
H -2.93 0.87 -0.46
H -2.67 -0.78 0.12
O 2.71 -2.10 -0.29
N -0.72 2.79 -2.41
H -2.09 -0.34 3.31
SMILES: CP(C)c1cc(OC(F)(F)F)ccc1/C=N/O

28
C10H11F3NO2P
C 0.46 -3.24 -2.47
C -1.61 1.45 2.20
C 1.98 -1.08 -0.73
C 1.07 2.41 0.39
C 0.72 -1.63 -0.80
F 1.53 -2.85 -3.17
C 0.96 0.99 0.02
O 2.92 2.14 1.63
C -3.14 0.17 0.25
H 3.45 2.73 2.17
H -0.75 2.06 2.47
F -0.60 -2.65 -3.01
H -2.50 1.92 2.63
H -2.95 -0.72 0.84
C -0.32 0.40 -0.05
H -4.05 0.65 0.61
H 2.85 -1.66 -0.99
P -1.79 1.41 0.37
C 2.10 0.24 -0.31
H -3.30 -0.11 -0.79
C -0.42 -0.92 -0.47
H -1.37 -1.43 -0.54
H 3.07 0.70 -0.24
O 0.59 -2.98 -1.16
H 0.30 3.08 0.03
F 0.33 -4.55 -2.62
N 1.95 3.01 1.12
H -1.49 0.45 2.62
SMILES: CP(C)c1cc(OC(F)(F)F)ccc1/C=N\O

26
C10H10F3O2P
H 2.43 1.08 -1.48
C 2.97 0.57 -0.69
H 3.98 0.36 -1.04
C -2.12 0.27 0.93
C -0.21 -2.93 0.64
C 2.04 -1.73 -1.90
C -0.48 -1.49 0.56
C -2.53 3.10 0.83
F -3.53 2.67 0.06
H 3.05 1.23 0.18
H 1.48 -1.06 -2.55
P 2.24 -1.04 -0.21
H 3.04 -1.87 -2.32
C 0.13 0.80 0.18
F -2.87 2.85 2.10
H -3.11 0.57 1.22
O 0.80 -3.48 0.27
F -2.43 4.41 0.69
H -2.47 -1.81 1.24
C -1.15 1.19 0.55
H 0.82 1.58 -0.10
H 1.55 -2.70 -1.86
C -1.75 -1.07 0.93
C 0.50 -0.54 0.16
H -1.04 -3.52 1.09
O -1.35 2.56 0.49
SMILES: CP(C)c1cc(OC(F)(F)F)ccc1C=O